Isomers of C7H5N5O2S (computed, gas phase, 298.15 K, machine-learned potential, ±1 kJ/mol)

isomer	relative enthalpy (kJ/mol)
O=C(O)c1cnsc1/C=N/c1cn[nH]n1	0
O=C(O)c1cnsc1/C=N\c1cn[nH]n1	25